Computed enthalpies of isomers (gas phase, 298.15 K)

C13H19N3O3S2 (±0.04 eV)

isomer,enthalpy above the lowest of these (eV)
CS[C@@H]1C[C@H](NC(=O)c2cnns2)CCC[C@H](C(=O)O)C1,0.000
CCC[C@@H]1C[C@@H](C(C)=O)SC[C@H]1NOC(=O)c1ncns1,1.155

C8H11NO (±0.02 eV)

isomer,enthalpy above the lowest of these (eV)
c1nc2c(o1)CCCCC2,0.000
C[C@@H](CO)c1ccncc1,0.079
C=C[C@@H]1CC(=O)N(C=C)C1,0.497
N#C[C@@H]1C=CCC[C@@H]1CO,0.552
C#C[C@@H]1CCC[C@H]1C(N)=O,0.869
C=C(C)/C=C/C=N/C(C)=O,0.890
NC/C=C/C=C/C=C/C=O,1.524
C#C[C@@H]1C[C@@H](N)CCC1=O,1.532
CO/C=C/[C@@H]1C[C@@H]1CC#N,1.952
CC#CC/C(=N\C)C(C)=O,2.047
C#CC[C@@H](C=C)N/C=C\O,3.061
C#CC/C=C/[C@@H](N)OC=C,3.089

C9H16O3S (±0.01 eV)

isomer,enthalpy above the lowest of these (eV)
C=C[C@@H](CC)OC/C=C/S(C)(=O)=O,0.000
C=C[C@@H](CC)OC/C=C\S(C)(=O)=O,0.158

C11H12N4O2S2 (±0.04 eV)

isomer,enthalpy above the lowest of these (eV)
O=S(=O)(N[C@@H]1Cc2nccnc2CN1)c1cccs1,0.000
CS[C@@H]1CC[C@](O)(NC(=O)c2ccnnc2C#N)S1,0.236
O=S(=O)(c1ccncc1)[C@@H]1C[C@H](Nc2c[nH]cn2)S1,0.387
c1cc2onnc2c(O[C@@H]2N[C@H]3SCC[C@H]3CS2)n1,1.052